**Reaction enthalpies from bond strengths, calculated (gas phase, 298.15 K, bond dissociation enthalpies in kJ/mol, ±2 kJ/mol)**

NC(=O)c1cnc(CO)nc1 + methane, C -> CC(=O)c1cnc(CO)nc1 + ammonia, N
Broken: C-N in NC(=O)c1cnc(CO)nc1 415, C-H in methane, C 438
Formed: C-C in CC(=O)c1cnc(CO)nc1 360, N-H in ammonia, N 449
ΔH = 853 - 809 = 44 kJ/mol

CSCOC(=O)CCl + hydrogen, [H][H] -> O=C(CCl)OCS + methane, C
Broken: S-C in CSCOC(=O)CCl 309, H-H in hydrogen, [H][H] 435
Formed: S-H in O=C(CCl)OCS 368, C-H in methane, C 438
ΔH = 744 - 806 = -62 kJ/mol

O=C1CC(S)CCN1 + chloromethane, CCl -> CN1CCC(S)CC1=O + hydrogen chloride, Cl
Broken: N-H in O=C1CC(S)CCN1 452, C-Cl in chloromethane, CCl 350
Formed: N-C in CN1CCC(S)CC1=O 387, H-Cl in hydrogen chloride, Cl 431
ΔH = 802 - 818 = -16 kJ/mol